A distorted molecule: calculated positions (Å), relaxed positions (Å), forces (eV/Å, ±0.009) and work on the way back, half of force times distance (eV); atoms in the order of the SMILES, hydrogens last

**COC(=O)/C=N\C(=O)CC(C)(C)C**

| atom | x (Å) | y (Å) | z (Å) | x0 (Å) | y0 (Å) | z0 (Å) | Fx (eV/Å) | Fy (eV/Å) | Fz (eV/Å) | work (eV) |
| --- | --- | --- | --- | --- | --- | --- | --- | --- | --- | --- |
| C1 | 4.458 | -0.879 | 1.053 | 4.497 | -0.844 | 0.941 | 6.857 | 4.729 | -2.899 | 0.379 |
| O2 | 3.724 | -1.624 | 0.331 | 3.630 | -1.754 | 0.246 | -7.125 | -6.772 | -4.878 | 0.982 |
| C3 | 2.366 | -1.290 | 0.061 | 2.393 | -1.297 | 0.052 | 2.529 | 6.398 | 4.450 | -0.008 |
| O4 | 2.017 | -0.141 | 0.530 | 1.979 | -0.232 | 0.432 | 0.348 | -4.470 | -2.081 | 0.299 |
| C5 | 1.535 | -2.245 | -0.669 | 1.570 | -2.309 | -0.695 | 8.995 | -2.144 | 3.481 | 0.181 |
| N6 | 0.555 | -2.037 | -1.240 | 0.447 | -2.048 | -1.213 | -9.314 | 1.092 | -4.807 | 0.432 |
| C7 | -0.138 | -0.793 | -1.271 | -0.114 | -0.741 | -1.210 | -3.689 | -11.212 | 13.496 | 0.076 |
| O8 | 0.169 | -0.053 | -1.975 | 0.164 | 0.030 | -2.093 | 3.834 | 12.314 | -11.776 | 1.196 |
| C9 | -1.129 | -0.755 | -0.041 | -1.157 | -0.560 | -0.136 | -3.825 | 5.355 | -9.034 | 1.005 |
| C10 | -1.800 | 0.842 | -0.003 | -1.810 | 0.820 | -0.022 | -0.997 | -3.027 | 0.658 | 0.032 |
| C11 | -2.873 | 0.868 | 1.273 | -2.771 | 0.761 | 1.165 | 4.445 | -10.394 | -4.835 | 1.044 |
| C12 | -2.653 | 1.034 | -1.311 | -2.605 | 1.151 | -1.285 | 11.867 | 7.929 | 1.988 | 0.774 |
| C13 | -0.722 | 1.867 | 0.288 | -0.759 | 1.898 | 0.240 | -0.588 | -0.510 | 0.568 | -0.011 |
| H14 | 4.426 | 0.119 | 0.408 | 4.576 | 0.088 | 0.388 | 1.145 | -0.979 | 1.702 | 0.084 |
| H15 | 4.035 | -0.592 | 1.918 | 4.104 | -0.641 | 1.933 | -0.826 | 0.490 | 3.648 | -0.013 |
| H16 | 5.610 | -1.376 | 0.977 | 5.456 | -1.345 | 0.998 | -3.234 | 1.644 | 0.918 | 0.284 |
| H17 | 2.036 | -3.149 | -0.864 | 1.981 | -3.309 | -0.776 | 0.795 | -1.515 | 0.327 | 0.114 |
| H18 | -0.707 | -0.748 | 0.798 | -0.680 | -0.826 | 0.812 | 3.304 | -1.505 | 6.799 | 0.151 |
| H19 | -2.002 | -1.227 | -0.410 | -1.922 | -1.322 | -0.316 | -0.666 | -1.575 | 0.909 | 0.091 |
| H20 | -3.526 | 0.023 | 1.068 | -3.533 | -0.007 | 1.016 | -0.458 | 0.324 | 0.278 | -0.010 |
| H21 | -3.214 | 1.689 | 1.154 | -3.277 | 1.719 | 1.290 | -4.761 | 10.282 | -0.366 | 0.279 |
| H22 | -2.244 | 0.629 | 2.001 | -2.237 | 0.537 | 2.090 | 1.969 | -0.331 | 3.836 | 0.193 |
| H23 | -1.995 | 1.070 | -2.184 | -1.953 | 1.223 | -2.152 | -0.047 | -0.406 | 0.060 | -0.031 |
| H24 | -3.292 | 0.435 | -1.399 | -3.360 | 0.387 | -1.477 | -9.526 | -8.676 | -1.146 | 0.577 |
| H25 | -2.957 | 2.020 | -1.237 | -3.120 | 2.104 | -1.159 | -1.438 | 1.947 | 0.032 | 0.200 |
| H26 | -0.145 | 1.638 | 1.240 | -0.174 | 1.659 | 1.129 | -0.661 | 0.217 | -1.298 | 0.084 |
| H27 | -0.091 | 1.900 | -0.579 | -0.076 | 1.996 | -0.600 | 0.676 | 0.384 | -0.083 | 0.024 |
| H28 | -1.268 | 2.800 | 0.413 | -1.251 | 2.859 | 0.404 | 0.390 | 0.412 | 0.053 | 0.015 |

Sum of the work: 8.423 eV. Energy above the relaxed shape: 8.231 eV